# Enthalpies of isomers of C15H24N4O, computed (isolated molecules, 298.15 K, from a machine-learned potential, ±1.3 kJ/mol)

| isomer | enthalpy above the lowest of these (kJ/mol) |
| --- | --- |
| CC(C)n1cc(C(=O)N[C@@H]2CC[C@H]3CCC[C@@H]3C2)nn1 | 0.0 |
| CC(C)n1cc(C(=O)N[C@@H]2CC[C@@H]3CCC[C@@H]3C2)nn1 | 2.8 |
| CC(C)n1cc(C(=O)N[C@@H]2CC[C@@H]3CCC[C@H]3C2)nn1 | 2.5 |
| CC(C)n1cc(C(=O)N[C@@H]2CC[C@H]3CCC[C@H]3C2)nn1 | 3.6 |